Geometry, calculated (gas phase, Å, at the energy minimum)

NC(=O)[C@@H]1CCC[C@H](/C=N/c2ccccc2)C1, C14H18N2O

Rotational constants (GHz): 1.094, 0.175, 0.160

35
NC(=O)[C@@H]1CCC[C@H](/C=N/c2ccccc2)C1 C14H18N2O
N -3.0042 -4.0581 0.0946
C -2.6445 -3.0078 -0.6893
O -2.5156 -3.1132 -1.8946
C -2.4234 -1.6922 0.0312
C -3.4506 -0.6667 -0.4520
C -3.2107 0.6915 0.1943
C -1.7941 1.1849 -0.0737
C -0.7546 0.1696 0.4078
C 0.6243 0.6393 0.0817
N 1.4896 0.8780 0.9833
C 2.7815 1.2749 0.5697
C 3.4782 0.6071 -0.4380
C 4.7577 1.0217 -0.7918
C 5.3477 2.1033 -0.1486
C 4.6568 2.7610 0.8655
C 3.3866 2.3410 1.2348
C -1.0028 -1.1961 -0.2380
H -3.1053 -3.9662 1.0858
H -3.1729 -4.9460 -0.3415
H -2.5484 -1.8363 1.1095
H -4.4602 -1.0211 -0.2367
H -3.3612 -0.5875 -1.5377
H -3.3666 0.6147 1.2743
H -3.9362 1.4152 -0.1787
H -1.6637 1.3435 -1.1491
H -1.6224 2.1443 0.4164
H -0.8184 0.0760 1.4948
H 0.8546 0.7771 -0.9826
H 3.0272 -0.2491 -0.9212
H 5.2945 0.4933 -1.5670
H 6.3422 2.4228 -0.4247
H 5.1126 3.5971 1.3767
H 2.8446 2.8319 2.0306
H -0.2748 -1.9197 0.1349
H -0.8678 -1.1280 -1.3207

NC(=O)[C@@H]1CCC[C@H](/C=N\c2ccccc2)C1, C14H18N2O

Rotational constants (GHz): 0.767, 0.257, 0.228

35
NC(=O)[C@@H]1CCC[C@H](/C=N\c2ccccc2)C1 C14H18N2O
N 2.4334 -0.9969 -3.2474
C 1.0934 -0.7698 -3.2448
O 0.4971 -0.4001 -4.2387
C 0.3882 -0.9962 -1.9217
C -0.6851 -2.0733 -2.0842
C -1.4711 -2.2617 -0.7927
C -2.0880 -0.9493 -0.3247
C -1.0192 0.1322 -0.1515
C -1.6585 1.4317 0.2428
N -1.3594 2.1960 1.2156
C -0.2809 1.8487 2.0598
C -0.5311 1.2713 3.3040
C 0.5253 0.9720 4.1558
C 1.8350 1.2600 3.7850
C 2.0807 1.8540 2.5518
C 1.0299 2.1500 1.6908
C -0.2360 0.3197 -1.4545
H 2.9382 -0.8714 -4.1057
H 2.9145 -1.3261 -2.4342
H 1.1121 -1.3266 -1.1691
H -0.2244 -3.0139 -2.3914
H -1.3530 -1.7634 -2.8907
H -2.2507 -3.0104 -0.9375
H -0.8060 -2.6439 -0.0126
H -2.6234 -1.0933 0.6153
H -2.8205 -0.6082 -1.0634
H -0.3256 -0.1746 0.6357
H -2.4852 1.7593 -0.3892
H -1.5521 1.0627 3.5923
H 0.3227 0.5170 5.1154
H 2.6529 1.0332 4.4535
H 3.0934 2.0919 2.2572
H 1.2138 2.6234 0.7360
H 0.5412 1.0741 -1.3146
H -0.9018 0.6817 -2.2423

NC(=O)[C@@H]1CCC[C@](CC(=O)C2CC2)(B(O)O)C1, C12H20BNO4

Rotational constants (GHz): 0.551, 0.285, 0.238

38
NC(=O)[C@@H]1CCC[C@](CC(=O)C2CC2)(B(O)O)C1 C12H20BNO4
N 3.0135 2.5389 1.6206
C 1.6933 2.5118 1.9577
O 1.2717 3.0665 2.9543
C 0.7963 1.7316 1.0159
C -0.5114 2.4815 0.7797
C -1.4742 1.6608 -0.0697
C -1.7295 0.2905 0.5536
C -0.4424 -0.5115 0.8028
C 0.2249 -0.9070 -0.5198
C -0.5862 -1.9473 -1.2628
O -1.3917 -2.6343 -0.6611
C -0.3780 -2.1419 -2.7151
C 0.9179 -1.7329 -3.3758
C -0.3115 -0.9315 -3.6277
B -0.7052 -1.8458 1.6330
O -1.8373 -2.1186 2.3465
O 0.3636 -2.6836 1.7957
C 0.5224 0.3544 1.6383
H 3.6596 2.9251 2.2848
H 3.3676 1.9746 0.8732
H 1.3170 1.6014 0.0620
H -0.9569 2.6907 1.7542
H -0.3091 3.4458 0.3103
H -2.4187 2.1957 -0.1781
H -1.0714 1.5461 -1.0805
H -2.4182 -0.2878 -0.0662
H -2.2272 0.4583 1.5160
H 1.1938 -1.3727 -0.3095
H 0.4269 -0.0506 -1.1649
H -0.8857 -3.0118 -3.1037
H 1.6822 -1.3037 -2.7466
H 1.2800 -2.3766 -4.1617
H -0.3902 0.0433 -3.1708
H -0.8039 -1.0290 -4.5821
H -2.5623 -1.5280 2.1441
H 0.1320 -3.4433 2.3337
H 1.4593 -0.1862 1.7918
H 0.0889 0.5270 2.6282

NC(=O)[C@@H]1CCC[C@@H](CO)S1, C7H13NO2S

Rotational constants (GHz): 1.413, 0.749, 0.604

24
NC(=O)[C@@H]1CCC[C@@H](CO)S1 C7H13NO2S
N 0.6002 -1.7097 -2.1330
C 1.2599 -0.5721 -1.8231
O 2.4728 -0.4789 -1.8552
C 0.3947 0.6502 -1.4863
C 1.1375 1.6129 -0.5640
C 1.3454 1.0487 0.8372
C 0.0407 0.7008 1.5474
C -0.7693 -0.3484 0.8014
C -2.0382 -0.7255 1.5475
O -2.7329 -1.8089 0.9604
S -1.2555 0.2609 -0.8425
H 1.1415 -2.5206 -2.3688
H -0.3935 -1.7731 -2.0061
H 0.1958 1.1432 -2.4406
H 0.5649 2.5401 -0.5109
H 2.1039 1.8313 -1.0150
H 1.8975 1.7759 1.4332
H 1.9731 0.1568 0.7711
H -0.5710 1.5987 1.6700
H 0.2619 0.3161 2.5467
H -0.1715 -1.2527 0.6579
H -2.6831 0.1542 1.6431
H -1.7655 -1.0537 2.5500
H -3.0095 -1.5462 0.0794

NC(=O)[C@@H]1CCC[C@H](CO)S1, C7H13NO2S

Rotational constants (GHz): 1.571, 0.649, 0.482

24
NC(=O)[C@@H]1CCC[C@H](CO)S1 C7H13NO2S
N -1.8072 2.4698 1.6094
C -1.9302 1.9538 0.3590
O -2.8914 2.1645 -0.3512
C -0.7329 1.1365 -0.1211
C -0.9921 0.4868 -1.4687
C 0.2369 -0.2435 -1.9989
C 0.7351 -1.3521 -1.0762
C 1.1219 -0.8373 0.3015
C 1.6631 -1.9403 1.1962
O 2.2042 -1.4580 2.4099
S -0.3156 -0.1061 1.1411
H -2.5974 2.9550 1.9933
H -1.0784 2.1544 2.2227
H 0.1190 1.8205 -0.1924
H -1.2996 1.2639 -2.1685
H -1.8332 -0.2006 -1.3685
H 1.0452 0.4781 -2.1524
H 0.0071 -0.6655 -2.9776
H -0.0352 -2.1196 -0.9651
H 1.6117 -1.8291 -1.5231
H 1.8854 -0.0592 0.2132
H 2.4826 -2.4379 0.6789
H 0.8775 -2.6819 1.3775
H 1.5234 -0.9520 2.8609

NC(=O)[C@@H]1CCC[C@](Cl)(C(N)=O)C[C@@H]1C(=O)Cc1nncnc1Br, C14H17BrClN5O3

Rotational constants (GHz): 0.299, 0.105, 0.095

41
NC(=O)[C@@H]1CCC[C@](Cl)(C(N)=O)C[C@@H]1C(=O)Cc1nncnc1Br C14H17BrClN5O3
N 0.0622 2.6683 1.7135
C -1.0874 1.9725 1.5780
O -1.8532 1.7832 2.5076
C -1.3686 1.4513 0.1626
C -2.8409 1.0350 0.0266
C -3.1688 -0.4474 0.2350
C -2.5112 -1.1452 1.4268
C -1.0940 -1.6877 1.1977
Cl -1.1267 -2.8544 -0.2005
C -0.6816 -2.4239 2.4865
N -0.9817 -3.7381 2.5756
O -0.1910 -1.7898 3.3990
C -0.0343 -0.6374 0.8875
C -0.4100 0.3171 -0.2597
C 0.8620 0.8083 -0.9208
O 1.3458 1.9045 -0.7365
C 1.5074 -0.1765 -1.8866
C 2.8610 0.2718 -2.3198
N 3.8955 -0.3146 -1.7306
N 5.1367 0.0652 -2.0356
C 5.2831 1.0310 -2.9271
N 4.3011 1.6688 -3.5838
C 3.0948 1.2805 -3.2722
Br 1.6578 2.1035 -4.1708
H 0.7066 2.7434 0.9439
H 0.3193 2.9735 2.6344
H -1.1860 2.2932 -0.5094
H -3.4155 1.6286 0.7350
H -3.1819 1.3070 -0.9740
H -2.9528 -1.0147 -0.6718
H -4.2487 -0.5191 0.3693
H -2.4521 -0.4650 2.2788
H -3.1280 -1.9954 1.7222
H -0.7188 -4.2119 3.4202
H -1.2425 -4.2675 1.7660
H 0.1406 -0.0770 1.8050
H 0.8963 -1.1618 0.6652
H -0.9114 -0.2755 -1.0315
H 0.8319 -0.2753 -2.7393
H 1.5877 -1.1564 -1.4173
H 6.2973 1.3280 -3.1494